Acidities of CC#CC1C=C1C(N)=O (computed, isolated molecules, 298.15 K, ±0.5 kcal/mol):

ion formed: atom, deprotonation enthalpy (kcal/mol)
CC#CC1C=C1C([NH-])=O: N, 354.0